## Computed conformers of C=C(/C=C/OC(C)=O)OC(C)=O (gas phase, atoms numbered as in the SMILES, hydrogens last, ±0.1 kcal/mol)

{"conformer": "1", "shape": "C1-C2-C3-C4 180°; C3-C4-O5-C6 -179°; C4-O5-C6-C7 -180°; C1-C2-O9-C10 43°; C2-O9-C10-C11 178°", "relative_energy_kcal_per_mol": 0.00}
{"conformer": "2", "shape": "C1-C2-C3-C4 -179°; C3-C4-O5-C6 -178°; C4-O5-C6-C7 -179°; C1-C2-O9-C10 -11°; C2-O9-C10-C11 -179°", "relative_energy_kcal_per_mol": 0.19}
{"conformer": "3", "shape": "C1-C2-C3-C4 -40°; C3-C4-O5-C6 178°; C4-O5-C6-C7 -179°; C1-C2-O9-C10 -116°; C2-O9-C10-C11 -178°", "relative_energy_kcal_per_mol": 1.65}
{"conformer": "4", "shape": "C1-C2-C3-C4 37°; C3-C4-O5-C6 180°; C4-O5-C6-C7 178°; C1-C2-O9-C10 -38°; C2-O9-C10-C11 180°", "relative_energy_kcal_per_mol": 2.98}